## Calculated enthalpies of isomers (isolated molecules, 298.15 K)

### C11H17N3O3 (±1.1 kJ/mol)

isomer: relative enthalpy (kJ/mol)
- O[C@H](c1ncc[nH]1)[C@H]1OCO[C@H]2CCNC[C@H]12: 20.4
- O[C@H](c1ncc[nH]1)[C@H]1OCO[C@H]2CCNC[C@@H]12: 0.0
- O[C@H](c1ncc[nH]1)[C@H]1OCO[C@@H]2CCNC[C@@H]12: 22.2
- O[C@H](c1ncc[nH]1)[C@H]1OCO[C@@H]2CCNC[C@H]12: 15.9

### C10H15N3OS (±1 kJ/mol)

- c1noc(N[C@H]2C[C@H]3CCSC[C@@H]3C2)n1: 1.5
- c1noc(N[C@@H]2C[C@@H]3CCSC[C@@H]3C2)n1: 8.5
- c1noc(N[C@H]2C[C@@H]3CCSC[C@@H]3C2)n1: 6.8
- c1noc(N[C@H]2C[C@@H]3CCSC[C@H]3C2)n1: 0.0

### C10H11NO3 (±3 kJ/mol)

- N/C(O)=C/C(=O)COc1ccccc1: 12.5
- O=C(CCc1ccccc1)C[N+](=O)[O-]: 275.7
- Nc1ccc(/C(O)=C/C(=O)CO)cc1: 0.0
- CC(=O)OCC(=O)Cc1ccncc1: 9.6